## Reaction enthalpies from bond strengths, computed (isolated molecules, 298.15 K, bond dissociation enthalpies in kJ/mol, from a machine-learned potential, ±3 kJ/mol)

CSCNC(=O)NCc1ccccc1 + F -> CF + O=C(NCS)NCc1ccccc1; broken C-S in CSCNC(=O)NCc1ccccc1 314.1, F-H in F 570.3; formed C-F in CF 461.5, S-H in O=C(NCS)NCc1ccccc1 367.7; ΔH 884.4 - 829.2 = 55.2 kJ/mol